Computed acidities (gas phase, 298.15 K, machine-learned potential, ±0.5 kcal/mol)

C#CCC(=O)OCCO:

ion formed: atom; deprotonation enthalpy (kcal/mol)
C#C[CH-]C(=O)OCCO: C; 347.2
C#CCC(=O)OCC[O-]: O; 363.0
[C-]#CCC(=O)OCCO: C; 363.6

C#CCC(=O)OCN:

C#C[CH-]C(=O)OCN: C; 351.7
[C-]#CCC(=O)OCN: C; 368.5

C#CCC(=O)OCO:

C#C[CH-]C(=O)OCO: C; 345.0
[C-]#CCC(=O)OCO: C; 366.2

C#CCC(=O)OCOC:

C#C[CH-]C(=O)OCOC: C; 346.9
[C-]#CCC(=O)OCOC: C; 370.4

C#CCC(=O)OCSC:

C#C[CH-]C(=O)OCSC: C; 346.2
[C-]#CCC(=O)OCSC: C; 369.7

C#CCCC(=O)OC:

C#CC[CH-]C(=O)OC: C; 367.9
[C-]#CCCC(=O)OC: C; 378.1

C#CCOC(=O)CBr:

C#CCOC(=O)[CH-]Br: C; 356.1
[C-]#CCOC(=O)CBr: C; 365.9

C#CCOC(=O)CCC:

C#CCOC(=O)[CH-]CC: C; 367.2
[C-]#CCOC(=O)CCC: C; 371.4

C#CCOC(=O)CCN:

C#CCOC(=O)[CH-]CN: C; 363.4
[C-]#CCOC(=O)CCN: C; 370.2
C#CCOC(=O)CC[NH-]: N; 389.3

C#CCOC(=O)CCO:

C#CCOC(=O)[CH-]CO: C; 360.3
[C-]#CCOC(=O)CCO: C; 368.0
C#CCOC(=O)CC[O-]: O; 370.2

C#CCOC(=O)CN:

C#CCOC(=O)[CH-]N: C; 367.3
[C-]#CCOC(=O)CN: C; 369.8
C#CCOC(=O)C[NH-]: N; 383.5

C#CCOC(=O)CO:

C#CCOC(=O)C[O-]: O; 364.2
C#CCOC(=O)[CH-]O: C; 365.8
[C-]#CCOC(=O)CO: C; 366.7